**Bond strengths, calculated (isolated molecules, 298.15 K, some bonds left out, from a machine-learned potential, ±2 kJ/mol)**

**Nc1c(S)c(NCC2CCNN2)cc2c1OCCCC2**

bond	radicals formed	bond dissociation enthalpy (kJ/mol)
C-H	Nc1c(S)c(NCC2CCNN2)[c]c2c1OCCCC2 + [H]	464.5
C-N	[NH2] + Sc1[c]c2c(cc1NCC1CCNN1)CCCCO2	450.7
C-N	Nc1c(S)[c]cc2c1OCCCC2 + [NH]CC1CCNN1	414.2
C-H	Nc1c(S)c(NCC2CCNN2)cc2c1OC[CH]CC2 + [H]	413.4
C-H	Nc1c(S)c(NCC2CCNN2)cc2c1O[CH]CCC2 + [H]	412.4
C-H	Nc1c(S)c(NCC2[CH]CNN2)cc2c1OCCCC2 + [H]	408.4
C-H	Nc1c(S)c(NCC2CCNN2)cc2c1OCC[CH]C2 + [H]	400.0
C-H	Nc1c(S)c(NCC2C[CH]NN2)cc2c1OCCCC2 + [H]	392.0
C-H	Nc1c(S)c(N[CH]C2CCNN2)cc2c1OCCCC2 + [H]	378.4
C-H	Nc1c(S)c(NC[C]2CCNN2)cc2c1OCCCC2 + [H]	377.5
N-H	[NH]c1c(S)c(NCC2CCNN2)cc2c1OCCCC2 + [H]	367.5
C-H	Nc1c(S)c(NCC2CCNN2)cc2c1OCCC[CH]2 + [H]	365.6
C-S	Nc1[c]c(NCC2CCNN2)cc2c1OCCCC2 + [SH]	364.9
N-H	Nc1c(S)c([N]CC2CCNN2)cc2c1OCCCC2 + [H]	358.9
N-H	Nc1c(S)c(NCC2CC[N]N2)cc2c1OCCCC2 + [H]	312.4
N-H	Nc1c(S)c(NCC2CCN[N]2)cc2c1OCCCC2 + [H]	310.9
C-C	[CH2]Nc1cc2c(c(N)c1S)OCCCC2 + [CH]1CCNN1	303.7
C-N	[NH]c1cc2c(c(N)c1S)OCCCC2 + [CH2]C1CCNN1	293.5
S-H	Nc1c([S])c(NCC2CCNN2)cc2c1OCCCC2 + [H]	284.2

**Nc1c(S)c[nH]c1O**

bond	radicals formed	bond dissociation enthalpy (kJ/mol)
C-H	Nc1c(S)[c][nH]c1O + [H]	483.6
C-O	Nc1[c][nH]cc1S + [OH]	462.9
C-N	[NH2] + Oc1[c]c(S)c[nH]1	462.3
C-S	Nc1[c]c[nH]c1O + [SH]	399.2
N-H	[NH]c1c(S)c[nH]c1O + [H]	337.4
S-H	Nc1c([S])c[nH]c1O + [H]	308.8
N-H	NC1=C(O)[N]C=C1S + [H]	307.8
O-H	Nc1c(S)c[nH]c1[O] + [H]	252.1

**Nc1c[nH]c(C(Sc2cccnn2)S(N)(=O)=O)n1**

bond	radicals formed	bond dissociation enthalpy (kJ/mol)
C-H	Nc1[c][nH]c(C(Sc2cccnn2)S(N)(=O)=O)n1 + [H]	478.1
C-H	Nc1c[nH]c(C(Sc2[c]ccnn2)S(N)(=O)=O)n1 + [H]	470.8
C-H	Nc1c[nH]c(C(Sc2c[c]cnn2)S(N)(=O)=O)n1 + [H]	470.0
C-H	Nc1c[nH]c(C(Sc2cc[c]nn2)S(N)(=O)=O)n1 + [H]	459.4
N-H	[NH]S(=O)(=O)C(Sc1cccnn1)c1nc(N)c[nH]1 + [H]	455.1
C-N	[NH2] + NS(=O)(=O)C(Sc1cccnn1)c1n[c]c[nH]1	453.2
C-C	Nc1c[nH][c]n1 + NS(=O)(=O)[CH]Sc1cccnn1	441.3
C-S	Nc1c[nH]c(C([S])S(N)(=O)=O)n1 + [c]1cccnn1	367.3
N-H	[NH]c1c[nH]c(C(Sc2cccnn2)S(N)(=O)=O)n1 + [H]	364.1
N-H	NC1=C[N]C(C(Sc2cccnn2)S(N)(=O)=O)=N1 + [H]	352.6
C-H	Nc1c[nH]c([C](Sc2cccnn2)S(N)(=O)=O)n1 + [H]	336.4
N-S	Nc1c[nH]c(C(Sc2cccnn2)[S](=O)=O)n1 + [NH2]	331.2
C-S	Nc1c[nH]c([CH]Sc2cccnn2)n1 + N[S](=O)=O	245.0
C-S	Nc1c[nH]c([CH]S(N)(=O)=O)n1 + [S]c1cccnn1	243.9

**Nc1c[nH]c(C=NO)n1**

bond	radicals formed	bond dissociation enthalpy (kJ/mol)
C-C	Nc1c[nH][c]n1 + [CH]=NO	506.8
C-H	Nc1[c][nH]c(C=NO)n1 + [H]	469.7
C-N	[NH2] + ON=Cc1n[c]c[nH]1	455.1
N-H	[NH]c1c[nH]c(C=NO)n1 + [H]	368.7
O-H	Nc1c[nH]c(C=N[O])n1 + [H]	352.9
N-H	NC1=C[N]C(C=NO)=N1 + [H]	342.9
N-O	[N]=Cc1nc(N)c[nH]1 + [OH]	271.4

**Nc1c[nH]cc1C=NO**

bond	radicals formed	bond dissociation enthalpy (kJ/mol)
C-C	Nc1[c]c[nH]c1 + [CH]=NO	513.8
C-H	Nc1c[nH][c]c1C=NO + [H]	500.3
C-H	Nc1[c][nH]cc1C=NO + [H]	481.5
C-N	[NH2] + ON=Cc1[c]c[nH]c1	453.0
C-H	Nc1c[nH]cc1[C]=NO + [H]	435.7
N-H	[NH]c1c[nH]cc1C=NO + [H]	364.0
O-H	Nc1c[nH]cc1C=N[O] + [H]	355.3
N-H	NC1=C[N]C=C1C=NO + [H]	344.8
N-O	[N]=Cc1c[nH]cc1N + [OH]	261.4

**Nc1c[nH]nc1F**

bond	radicals formed	bond dissociation enthalpy (kJ/mol)
C-F	Nc1[c]n[nH]c1 + [F]	541.6
C-H	Nc1[c][nH]nc1F + [H]	501.9
C-N	[NH2] + Fc1[c]c[nH]n1	450.3
N-H	NC1=C[N]N=C1F + [H]	381.0
N-H	[NH]c1c[nH]nc1F + [H]	364.5